**Conformers of O=C[C@]12CCC[C@H](CCO)[C@H](C(=O)O)C[C@H]1CC[C@H](O)C2, calculated (gas phase, atoms numbered as in the SMILES, hydrogens last, ±0.4 kJ/mol)**

conformer: shape, ΔE (kJ/mol)
1: O1-C2-C3-C4 -111°; C6-C7-C8-C9 60°; C7-C8-C9-O10 55°; C8-C9-O10-H34 177°; C7-C11-C12-O13 -28°; C2 on C3 axial; C4 on C3 equatorial; C15 on C16 axial; O20 on C19 axial; hydrogen bond O20-H···O1 1.89 Å, 0.00
2: O1-C2-C3-C4 100°; C6-C7-C8-C9 67°; C7-C8-C9-O10 57°; C8-C9-O10-H34 66°; C7-C11-C12-O13 -23°; C2 on C3 axial; C4 on C3 equatorial; C15 on C16 axial; O20 on C19 axial, 1.86
3: O1-C2-C3-C4 101°; C6-C7-C8-C9 -72°; C7-C8-C9-O10 -76°; C8-C9-O10-H34 -66°; C7-C11-C12-O13 -27°; C2 on C3 axial; C4 on C3 equatorial; C15 on C16 axial; O20 on C19 axial, 7.46
4: O1-C2-C3-C4 117°; C6-C7-C8-C9 178°; C7-C8-C9-O10 -167°; C8-C9-O10-H34 -174°; C7-C11-C12-O13 -2°, 9.13
5: O1-C2-C3-C4 -95°; C6-C7-C8-C9 -66°; C7-C8-C9-O10 174°; C8-C9-O10-H34 -62°; C7-C11-C12-O13 -40°; hydrogen bond O20-H···O1 2.02 Å, 12.20